Conformers (computed, gas phase, atoms numbered as in the SMILES, hydrogens last, machine-learned potential, ±0.1 kcal/mol)

COC(=O)[C@H]1CCC[C@@H](O)CN1:

conformer,shape,energy above the lowest (kcal/mol)
1,C1-O2-C3-O4 -2°; O2-C3-C5-C6 -177°; C8-C9-O10-H24 84°; hydrogen bond O10-H···N12 2.15 Å,0.00
2,C1-O2-C3-O4 -1°; O2-C3-C5-C6 43°; C8-C9-O10-H24 84°; hydrogen bond O10-H···N12 2.14 Å,0.38
3,C1-O2-C3-O4 -1°; O2-C3-C5-C6 52°; C8-C9-O10-H24 -173°,1.66
4,C1-O2-C3-O4 0°; O2-C3-C5-C6 51°; C8-C9-O10-H24 -51°,1.86

COc1ccncc1O:

conformer,shape,energy above the lowest (kcal/mol)
1,C1-O2-C3-C4 1°; C7-C8-O9-H16 -179°,0.00
2,C1-O2-C3-C4 -1°; C7-C8-O9-H16 0°,3.41
3,C1-O2-C3-C4 -179°; C7-C8-O9-H16 2°,5.99

O[C@H](COCc1cnsc1)[C@H](/N=N/c1ccoc1)c1ncsn1:

conformer,shape,energy above the lowest (kcal/mol)
1,H24-O1-C2-C3 80°; O1-C2-C3-O4 -68°; C2-C3-O4-C5 -176°; C3-O4-C5-C6 73°; O4-C5-C6-C7 -151°; hydrogen bond O1-H···N20 2.01 Å,0.00
2,H24-O1-C2-C3 52°; O1-C2-C3-O4 -61°; C2-C3-O4-C5 -178°; C3-O4-C5-C6 -68°; O4-C5-C6-C7 -62°,3.49
3,H24-O1-C2-C3 61°; O1-C2-C3-O4 153°; C2-C3-O4-C5 166°; C3-O4-C5-C6 -173°; O4-C5-C6-C7 -30°; hydrogen bond O1-H···N20 2.10 Å,3.82
4,H24-O1-C2-C3 -45°; O1-C2-C3-O4 60°; C2-C3-O4-C5 -173°; C3-O4-C5-C6 -178°; O4-C5-C6-C7 -165°; hydrogen bond O1-H···O4 2.23 Å,4.63
5,H24-O1-C2-C3 81°; O1-C2-C3-O4 -63°; C2-C3-O4-C5 -169°; C3-O4-C5-C6 75°; O4-C5-C6-C7 -151°; hydrogen bond O1-H···N13 2.01 Å,4.72

Cc1cccc(C(=O)O)c1Cc1ccccc1:

conformer,shape,energy above the lowest (kcal/mol)
1,C5-C6-C7-O8 154°; C6-C7-O9-H24 178°; C6-C10-C11-C12 104°; C10-C11-C12-C13 135°,0.00
2,C5-C6-C7-O8 -156°; C6-C7-O9-H24 -179°; C6-C10-C11-C12 72°; C10-C11-C12-C13 42°,0.40
3,C5-C6-C7-O8 150°; C6-C7-O9-H24 178°; C6-C10-C11-C12 -101°; C10-C11-C12-C13 -147°,0.56
4,C5-C6-C7-O8 158°; C6-C7-O9-H24 179°; C6-C10-C11-C12 -85°; C10-C11-C12-C13 176°,0.70
5,C5-C6-C7-O8 -26°; C6-C7-O9-H24 180°; C6-C10-C11-C12 -69°; C10-C11-C12-C13 -32°,1.68